**Computed conformers (gas phase, atoms numbered as in the SMILES, hydrogens last, machine-learned potential, ±0.4 kJ/mol)**

OCCC/C=C\C(F)(F)F:

{"conformer": "1", "shape": "H11-O1-C2-C3 -81°; O1-C2-C3-C4 65°; C2-C3-C4-C5 66°; C3-C4-C5-C6 -124°; C5-C6-C7-F8 -57°", "energy_above_the_lowest_kj_per_mol": 0.0}
{"conformer": "2", "shape": "H11-O1-C2-C3 -177°; O1-C2-C3-C4 -54°; C2-C3-C4-C5 -52°; C3-C4-C5-C6 -103°; C5-C6-C7-F8 52°", "energy_above_the_lowest_kj_per_mol": 3.8}
{"conformer": "3", "shape": "H11-O1-C2-C3 70°; O1-C2-C3-C4 62°; C2-C3-C4-C5 -174°; C3-C4-C5-C6 -107°; C5-C6-C7-F8 174°", "energy_above_the_lowest_kj_per_mol": 4.3}
{"conformer": "4", "shape": "H11-O1-C2-C3 -179°; O1-C2-C3-C4 -179°; C2-C3-C4-C5 69°; C3-C4-C5-C6 -121°; C5-C6-C7-F8 -61°", "energy_above_the_lowest_kj_per_mol": 4.4}
{"conformer": "5", "shape": "H11-O1-C2-C3 -62°; O1-C2-C3-C4 -58°; C2-C3-C4-C5 -177°; C3-C4-C5-C6 -103°; C5-C6-C7-F8 53°", "energy_above_the_lowest_kj_per_mol": 4.4}

19
OCCC/C=C\C(F)(F)F conformer 1, 0.0 kJ/mol
O -1.362 1.858 -0.784
C 0.051 1.841 -0.895
C 0.734 1.637 0.447
C 0.442 0.273 1.075
C 1.024 -0.844 0.269
C 0.390 -1.898 -0.244
C -1.073 -2.150 -0.081
F -1.457 -2.217 1.199
F -1.425 -3.299 -0.661
F -1.829 -1.184 -0.650
H -1.675 0.953 -0.746
H 0.334 2.809 -1.304
H 0.372 1.075 -1.608
H 1.813 1.757 0.315
H 0.400 2.421 1.127
H -0.631 0.149 1.214
H 0.890 0.241 2.071
H 2.090 -0.774 0.075
H 0.913 -2.648 -0.819

19
OCCC/C=C\C(F)(F)F conformer 2, 3.8 kJ/mol
O 0.898 -0.920 -2.575
C 1.382 0.117 -1.730
C 1.398 -0.403 -0.309
C 0.050 -0.970 0.151
C -1.082 -0.016 -0.075
C -1.685 0.745 0.839
C -1.313 0.759 2.287
F 0.001 0.952 2.484
F -1.627 -0.384 2.916
F -1.954 1.744 2.927
H 0.927 -0.612 -3.482
H 0.737 0.999 -1.802
H 2.392 0.415 -2.022
H 2.152 -1.186 -0.225
H 1.695 0.413 0.351
H 0.122 -1.247 1.200
H -0.157 -1.876 -0.418
H -1.437 0.067 -1.095
H -2.498 1.404 0.577

19
OCCC/C=C\C(F)(F)F conformer 3, 4.3 kJ/mol
O 0.542 -1.170 2.974
C 1.338 -1.101 1.799
C 0.504 -1.085 0.531
C -0.413 0.137 0.466
C -1.326 0.073 -0.716
C -1.245 0.797 -1.832
C -0.190 1.830 -2.072
F -0.265 2.300 -3.322
F 1.052 1.344 -1.909
F -0.295 2.884 -1.249
H 0.148 -2.043 3.016
H 2.055 -1.925 1.770
H 1.902 -0.173 1.884
H 1.169 -1.088 -0.335
H -0.091 -2.003 0.479
H 0.194 1.041 0.444
H -1.011 0.171 1.377
H -2.123 -0.661 -0.664
H -1.945 0.670 -2.643

19
OCCC/C=C\C(F)(F)F conformer 4, 4.4 kJ/mol
O 2.410 -0.847 -1.981
C 1.506 -0.549 -0.926
C 0.138 -1.030 -1.356
C -0.937 -0.745 -0.305
C -1.220 0.719 -0.178
C -1.096 1.480 0.908
C -0.631 0.970 2.234
F -1.435 0.023 2.740
F 0.599 0.431 2.178
F -0.581 1.962 3.130
H 3.287 -0.567 -1.717
H 1.484 0.526 -0.726
H 1.802 -1.054 -0.002
H 0.189 -2.101 -1.546
H -0.123 -0.548 -2.301
H -0.648 -1.174 0.653
H -1.861 -1.240 -0.609
H -1.557 1.209 -1.085
H -1.329 2.534 0.888

OCCC/C=C/c1ccc(C(F)(F)F)cc1:

{"conformer": "1", "shape": "H17-O1-C2-C3 -178°; O1-C2-C3-C4 60°; C2-C3-C4-C5 62°; C3-C4-C5-C6 -114°; C5-C6-C7-C8 -164°", "energy_above_the_lowest_kj_per_mol": 0.0}
{"conformer": "2", "shape": "H17-O1-C2-C3 65°; O1-C2-C3-C4 -73°; C2-C3-C4-C5 64°; C3-C4-C5-C6 -121°; C5-C6-C7-C8 164°", "energy_above_the_lowest_kj_per_mol": 0.4}
{"conformer": "3", "shape": "H17-O1-C2-C3 67°; O1-C2-C3-C4 59°; C2-C3-C4-C5 65°; C3-C4-C5-C6 -111°; C5-C6-C7-C8 -167°", "energy_above_the_lowest_kj_per_mol": 1.4}
{"conformer": "4", "shape": "H17-O1-C2-C3 -179°; O1-C2-C3-C4 63°; C2-C3-C4-C5 -177°; C3-C4-C5-C6 -119°; C5-C6-C7-C8 -15°", "energy_above_the_lowest_kj_per_mol": 2.0}
{"conformer": "5", "shape": "H17-O1-C2-C3 178°; O1-C2-C3-C4 62°; C2-C3-C4-C5 178°; C3-C4-C5-C6 118°; C5-C6-C7-C8 -16°", "energy_above_the_lowest_kj_per_mol": 2.2}

OCCC/C=C\c1ccc(C(F)(F)F)cc1:

{"conformer": "1", "shape": "H17-O1-C2-C3 -81°; O1-C2-C3-C4 60°; C2-C3-C4-C5 64°; C3-C4-C5-C6 -106°; C5-C6-C7-C8 -53°", "energy_above_the_lowest_kj_per_mol": 0.0}
{"conformer": "2", "shape": "H17-O1-C2-C3 177°; O1-C2-C3-C4 -66°; C2-C3-C4-C5 171°; C3-C4-C5-C6 -104°; C5-C6-C7-C8 35°", "energy_above_the_lowest_kj_per_mol": 0.4}
{"conformer": "3", "shape": "H17-O1-C2-C3 61°; O1-C2-C3-C4 -71°; C2-C3-C4-C5 69°; C3-C4-C5-C6 -127°; C5-C6-C7-C8 -45°", "energy_above_the_lowest_kj_per_mol": 2.6}
{"conformer": "4", "shape": "H17-O1-C2-C3 76°; O1-C2-C3-C4 -66°; C2-C3-C4-C5 175°; C3-C4-C5-C6 -107°; C5-C6-C7-C8 -143°", "energy_above_the_lowest_kj_per_mol": 3.1}
{"conformer": "5", "shape": "H17-O1-C2-C3 68°; O1-C2-C3-C4 61°; C2-C3-C4-C5 -176°; C3-C4-C5-C6 -137°; C5-C6-C7-C8 -39°", "energy_above_the_lowest_kj_per_mol": 4.1}

S/C=C/CC1CC1:

{"conformer": "1", "shape": "H8-S1-C2-C3 0°; C2-C3-C4-C5 118°; C3-C4-C5-C6 83°", "energy_above_the_lowest_kj_per_mol": 0.0}
{"conformer": "2", "shape": "H8-S1-C2-C3 0°; C2-C3-C4-C5 5°; C3-C4-C5-C6 -153°", "energy_above_the_lowest_kj_per_mol": 0.5}
{"conformer": "3", "shape": "H8-S1-C2-C3 -179°; C2-C3-C4-C5 -117°; C3-C4-C5-C6 -83°", "energy_above_the_lowest_kj_per_mol": 1.4}
{"conformer": "4", "shape": "H8-S1-C2-C3 -177°; C2-C3-C4-C5 -5°; C3-C4-C5-C6 154°", "energy_above_the_lowest_kj_per_mol": 1.7}
{"conformer": "5", "shape": "H8-S1-C2-C3 -176°; C2-C3-C4-C5 -119°; C3-C4-C5-C6 85°", "energy_above_the_lowest_kj_per_mol": 2.7}

17
S/C=C/CC1CC1 conformer 1, 0.0 kJ/mol
S 0.409 1.306 -3.841
C -0.168 0.293 -2.529
C -0.235 0.604 -1.234
C -0.725 -0.344 -0.183
C 0.345 -0.673 0.829
C 0.583 0.272 1.972
C -0.051 -1.072 2.220
H 0.704 2.375 -3.093
H -0.492 -0.680 -2.879
H 0.102 1.580 -0.897
H -1.091 -1.258 -0.655
H -1.572 0.101 0.348
H 1.223 -1.156 0.421
H -0.055 1.142 2.036
H 1.595 0.424 2.313
H 0.537 -1.823 2.724
H -1.107 -1.092 2.447

17
S/C=C/CC1CC1 conformer 2, 0.5 kJ/mol
S 0.212 0.183 3.724
C -0.004 0.047 1.988
C -0.511 0.967 1.167
C -0.667 0.789 -0.316
C -0.307 -0.575 -0.834
C 0.156 -0.715 -2.254
C 1.132 -0.894 -1.123
H -0.285 1.419 3.849
H 0.337 -0.908 1.610
H -0.837 1.919 1.575
H -0.047 1.534 -0.827
H -1.699 1.026 -0.593
H -0.908 -1.388 -0.448
H 0.229 0.188 -2.843
H -0.143 -1.593 -2.805
H 1.492 -1.890 -0.919
H 1.852 -0.106 -0.951

17
S/C=C/CC1CC1 conformer 3, 1.4 kJ/mol
S 0.865 -2.200 3.199
C 0.729 -0.728 2.243
C 0.686 -0.735 0.911
C 0.552 0.505 0.081
C -0.727 0.519 -0.720
C -0.777 -0.211 -2.031
C -0.787 1.295 -2.002
H 0.845 -1.605 4.393
H 0.684 0.199 2.799
H 0.724 -1.679 0.377
H 1.393 0.571 -0.616
H 0.603 1.386 0.725
H -1.633 0.493 -0.128
H -1.691 -0.718 -2.300
H 0.128 -0.697 -2.365
H -1.706 1.801 -2.254
H 0.113 1.804 -2.313

17
S/C=C/CC1CC1 conformer 4, 1.7 kJ/mol
S -2.852 -2.280 -0.789
C -1.548 -1.128 -0.522
C -0.323 -1.313 -1.013
C 0.830 -0.374 -0.798
C 0.486 0.894 -0.068
C 1.557 1.597 0.714
C 0.443 0.887 1.433
H -3.803 -1.581 -0.167
H -1.788 -0.265 0.082
H -0.120 -2.198 -1.608
H 1.271 -0.131 -1.770
H 1.614 -0.899 -0.242
H -0.235 1.531 -0.564
H 1.557 2.676 0.723
H 2.537 1.142 0.732
H -0.301 1.489 1.933
H 0.677 -0.047 1.924

S/C=C\CC1CC1:

{"conformer": "1", "shape": "H8-S1-C2-C3 163°; C2-C3-C4-C5 -133°; C3-C4-C5-C6 -83°", "energy_above_the_lowest_kj_per_mol": 0.0}
{"conformer": "2", "shape": "H8-S1-C2-C3 -179°; C2-C3-C4-C5 -116°; C3-C4-C5-C6 85°", "energy_above_the_lowest_kj_per_mol": 0.7}
{"conformer": "3", "shape": "H8-S1-C2-C3 169°; C2-C3-C4-C5 97°; C3-C4-C5-C6 -38°", "energy_above_the_lowest_kj_per_mol": 1.4}
{"conformer": "4", "shape": "H8-S1-C2-C3 14°; C2-C3-C4-C5 -92°; C3-C4-C5-C6 36°", "energy_above_the_lowest_kj_per_mol": 2.0}
{"conformer": "5", "shape": "H8-S1-C2-C3 7°; C2-C3-C4-C5 -99°; C3-C4-C5-C6 -85°", "energy_above_the_lowest_kj_per_mol": 3.1}

17
S/C=C\CC1CC1 conformer 1, 0.0 kJ/mol
S -2.765 1.305 -1.639
C -2.229 1.285 0.038
C -1.013 0.880 0.414
C 0.047 0.332 -0.490
C 0.664 -0.925 0.070
C 1.759 -0.805 1.090
C 2.071 -1.287 -0.302
H -4.069 1.401 -1.370
H -2.933 1.668 0.762
H -0.767 0.948 1.467
H 0.838 1.078 -0.621
H -0.368 0.139 -1.482
H -0.024 -1.749 0.204
H 2.080 0.193 1.355
H 1.795 -1.522 1.895
H 2.315 -2.330 -0.433
H 2.598 -0.611 -0.959

17
S/C=C\CC1CC1 conformer 2, 0.7 kJ/mol
S 0.313 2.880 0.402
C 1.554 1.781 -0.197
C 1.280 0.607 -0.769
C -0.087 0.031 -0.970
C -0.281 -1.242 -0.182
C -0.708 -1.148 1.252
C -1.667 -1.662 0.209
H 1.156 3.832 0.806
H 2.573 2.115 -0.071
H 2.120 0.004 -1.092
H -0.247 -0.169 -2.033
H -0.851 0.752 -0.668
H 0.411 -2.039 -0.423
H -0.302 -1.856 1.958
H -0.882 -0.157 1.648
H -2.482 -1.016 -0.084
H -1.901 -2.715 0.212

17
S/C=C\CC1CC1 conformer 3, 1.4 kJ/mol
S -1.229 1.246 -2.164
C -0.059 -0.066 -2.071
C 0.829 -0.182 -1.079
C 0.976 0.784 0.055
C 0.256 0.372 1.327
C -1.089 -0.289 1.280
C 0.121 -1.071 1.720
H -1.619 0.995 -3.415
H -0.113 -0.801 -2.860
H 1.482 -1.046 -1.101
H 0.606 1.764 -0.257
H 2.038 0.904 0.280
H 0.406 1.063 2.146
H -1.498 -0.520 0.308
H -1.815 -0.012 2.029
H 0.497 -1.817 1.036
H 0.214 -1.324 2.765

17
S/C=C\CC1CC1 conformer 4, 2.0 kJ/mol
S -1.219 -0.105 -2.678
C 0.438 -0.291 -2.131
C 0.875 -0.740 -0.949
C 0.018 -1.221 0.181
C -0.354 -0.156 1.197
C -0.625 1.265 0.790
C 0.610 0.928 1.582
H -1.814 -0.223 -1.487
H 1.144 0.004 -2.895
H 1.948 -0.760 -0.808
H 0.546 -2.023 0.700
H -0.897 -1.665 -0.221
H -0.970 -0.530 2.004
H -1.424 1.790 1.291
H -0.481 1.527 -0.248
H 1.552 0.972 1.055
H 0.652 1.227 2.617

S/C=C/CCCl:

{"conformer": "1", "shape": "H7-S1-C2-C3 0°; C2-C3-C4-C5 -114°; C3-C4-C5-Cl6 -177°", "energy_above_the_lowest_kj_per_mol": 0.0}
{"conformer": "2", "shape": "H7-S1-C2-C3 -1°; C2-C3-C4-C5 -117°; C3-C4-C5-Cl6 -64°", "energy_above_the_lowest_kj_per_mol": 0.0}
{"conformer": "3", "shape": "H7-S1-C2-C3 179°; C2-C3-C4-C5 -117°; C3-C4-C5-Cl6 -177°", "energy_above_the_lowest_kj_per_mol": 1.1}
{"conformer": "4", "shape": "H7-S1-C2-C3 1°; C2-C3-C4-C5 117°; C3-C4-C5-Cl6 -66°", "energy_above_the_lowest_kj_per_mol": 1.4}
{"conformer": "5", "shape": "H7-S1-C2-C3 178°; C2-C3-C4-C5 119°; C3-C4-C5-Cl6 65°", "energy_above_the_lowest_kj_per_mol": 1.9}

13
S/C=C/CCCl conformer 1, 0.0 kJ/mol
S -1.338 2.621 1.536
C -1.021 0.982 1.005
C -0.412 0.594 -0.117
C -0.184 -0.845 -0.467
C 1.300 -1.166 -0.480
Cl 1.581 -2.859 -0.977
H -0.780 3.235 0.487
H -1.391 0.247 1.710
H -0.046 1.340 -0.816
H -0.688 -1.493 0.250
H -0.597 -1.067 -1.453
H 1.739 -1.048 0.507
H 1.838 -0.541 -1.187

13
S/C=C/CCCl conformer 2, 0.0 kJ/mol
S -2.574 2.028 -0.355
C -0.924 1.457 -0.206
C -0.510 0.308 0.329
C 0.933 -0.084 0.397
C 1.250 -1.339 -0.398
Cl 0.407 -2.766 0.276
H -3.159 0.961 0.200
H -0.212 2.168 -0.608
H -1.231 -0.396 0.728
H 1.233 -0.246 1.434
H 1.551 0.725 0.000
H 0.925 -1.246 -1.430
H 2.310 -1.569 -0.367

13
S/C=C/CCCl conformer 3, 1.1 kJ/mol
S 2.268 1.936 1.264
C 1.209 1.112 0.130
C 0.654 -0.074 0.388
C -0.255 -0.778 -0.573
C -1.642 -0.939 0.023
Cl -2.711 -1.844 -1.088
H 2.509 2.999 0.494
H 1.028 1.617 -0.809
H 0.851 -0.563 1.337
H 0.137 -1.768 -0.812
H -0.324 -0.220 -1.506
H -1.613 -1.500 0.953
H -2.112 0.024 0.201

13
S/C=C/CCCl conformer 4, 1.4 kJ/mol
S -1.039 -2.830 1.272
C -0.560 -1.598 0.122
C 0.268 -0.574 0.328
C 0.604 0.431 -0.727
C 0.150 1.838 -0.377
Cl -1.632 1.954 -0.324
H -0.335 -2.358 2.307
H -1.026 -1.741 -0.845
H 0.720 -0.433 1.306
H 1.689 0.474 -0.865
H 0.166 0.138 -1.681
H 0.484 2.556 -1.119
H 0.510 2.142 0.602